## Conformers, calculated (isolated molecules, atoms numbered as in the SMILES, hydrogens last, machine-learned potential, ±0.1 kcal/mol)

### CC/C=C(/C)C(C)C

conformer,shape,energy above the lowest (kcal/mol)
1,C1-C2-C3-C4 100°; C3-C4-C6-C7 104°,0.00
2,C1-C2-C3-C4 -113°; C3-C4-C6-C7 107°,0.08
3,C1-C2-C3-C4 -110°; C3-C4-C6-C7 59°,1.95
4,C1-C2-C3-C4 -119°; C3-C4-C6-C7 -65°,1.97
5,C1-C2-C3-C4 86°; C3-C4-C6-C7 28°,3.64

### CC/C=C(\C)C(C)C

conformer,shape,energy above the lowest (kcal/mol)
1,C1-C2-C3-C4 -103°; C3-C4-C6-C7 -112°,0.00
2,C1-C2-C3-C4 110°; C3-C4-C6-C7 8°,0.31
3,C1-C2-C3-C4 -109°; C3-C4-C6-C7 -107°,0.47